Computed enthalpies of isomers of C6H8OS (isolated molecules, 298.15 K, ±1.5 kJ/mol)

isomer            enthalpy above the lowest of these (kJ/mol)
Cc1cc(CO)cs1      0
OCCc1ccsc1        4
C#CS[C@@H]1CCCO1  195